**Calculated addition of bromine to the C=C bond with BrBr by substituent (gas phase, 298.15 K, from a machine-learned potential, ±3 kJ/mol)**

substituent     molecule               product                     reaction enthalpy (kJ/mol)
2-hydroxyethyl  CC#CC1=CC(CCO)C1       CC#CC1(Br)CC(CCO)C1Br       -123
hydroxymethyl   CC#CC1=CC(CO)C1        CC#CC1(Br)CC(CO)C1Br        -121
phenyl          CC#CC1=CC(c2ccccc2)C1  CC#CC1(Br)CC(c2ccccc2)C1Br  -120
acetamido       CC#CC1=CC(NC(C)=O)C1   CC#CC1(Br)CC(NC(C)=O)C1Br   -118
H               CC#CC1=CCC1            CC#CC1(Br)CCC1Br            -118
difluoromethyl  CC#CC1=CC(C(F)F)C1     CC#CC1(Br)CC(C(F)F)C1Br     -113